**Electron affinities of radicals, calculated (gas phase, 298.15 K, ±2 kJ/mol)**

| radical | anion | electron affinity (kJ/mol) |
| --- | --- | --- |
| O=C([CH]C1CC1)NCc1ccco1 | O=C([CH-]C1CC1)NCc1ccco1 | 149.8 |
| O=C(CC1CC1)[N]Cc1ccco1 | O=C(CC1CC1)[N-]Cc1ccco1 | 286.9 |